Isomers (computed, isolated molecules, 298.15 K, from a machine-learned potential, ±1.3 kJ/mol):

C5H9NOS

{"isomer": "O=C1CCCCN1S", "relative_enthalpy_kj_per_mol": 0}
{"isomer": "COC[C@H](C#N)SC", "relative_enthalpy_kj_per_mol": 93}

C8H8N2O3

{"isomer": "O=[N+]([O-])[C@H](O)/C=C/c1ccncc1", "relative_enthalpy_kj_per_mol": 0}
{"isomer": "O=[N+]([O-])[C@H](O)/C=C\\c1ccncc1", "relative_enthalpy_kj_per_mol": 9}